# Reaction thermochemistry (computed, isolated molecules, 298.15 K, ±2 kJ/mol)

{"reaction": "COC[SiH2]OC(Cl)c1ccc(F)cc1 + Cl → COC[SiH2]OCc1ccc(F)cc1 + ClCl", "heat_of_reaction_kj_per_mol": 131, "gibbs_energy_of_reaction_kj_per_mol": 130}
{"reaction": "COC[SiH2]OCc1ccc(F)c(Cl)c1 + Cl → COC[SiH2]OCc1ccc(F)cc1 + ClCl", "heat_of_reaction_kj_per_mol": 114, "gibbs_energy_of_reaction_kj_per_mol": 110}
{"reaction": "ClCO[SiH2]Br + Cl → CO[SiH2]Br + ClCl", "heat_of_reaction_kj_per_mol": 128, "gibbs_energy_of_reaction_kj_per_mol": 123}
{"reaction": "O=C(O)[SiH2]OCCl + Cl → CO[SiH2]C(=O)O + ClCl", "heat_of_reaction_kj_per_mol": 131, "gibbs_energy_of_reaction_kj_per_mol": 125}
{"reaction": "CNC(=O)[SiH2]OC + O → CO[SiH2]C(=O)O + CN", "heat_of_reaction_kj_per_mol": 33, "gibbs_energy_of_reaction_kj_per_mol": 32}